## Computed geometry and vibrations (isolated molecules, Å, at the energy minimum)

### C=CC/C=C\c1ccco1, C9H10O

20
C9H10O
C -0.395 -0.031 -1.537
C 0.191 2.210 0.991
H 0.390 -0.564 1.339
C 1.448 2.197 0.552
H 2.247 2.617 1.146
C -0.732 1.207 -1.145
C -0.167 -1.172 -0.676
C 0.180 -1.346 0.633
C -0.998 1.643 0.261
H 1.707 1.762 -0.404
H 0.531 -3.265 1.756
H -1.784 2.402 0.253
H -0.280 -0.232 -2.595
H -0.026 2.648 1.959
O -0.280 -2.393 -1.285
H -1.394 0.803 0.840
C -0.015 -3.335 -0.346
C 0.274 -2.756 0.845
H -0.830 1.962 -1.915
H -0.068 -4.356 -0.675

Vibrational wavenumbers, cm⁻¹: 46, 68, 116, 153, 197, 260, 311, 439, 527, 561, 592, 609, 682, 731, 749, 788, 830, 882, 889, 901, 941, 949, 963, 989, 1022, 1038, 1042, 1100, 1115, 1171, 1209, 1232, 1264, 1285, 1325, 1356, 1407, 1442, 1455, 1489, 1535, 1618, 1690, 1692, 3023, 3061, 3144, 3155, 3163, 3184, 3240, 3261, 3273, 3292
Zero-point energy: 433 kJ/mol
Entropy at 298.15 K (vibrations below 60 cm^-1 counted as 60): 399.9 J/(mol K)
Rotational constants (GHz): 2.814, 0.829, 0.718

### C=CCCl, C3H5Cl

9
C3H5Cl
C -1.187 -0.568 0.542
H -1.584 -1.210 1.314
H -0.069 0.987 -1.236
H 1.199 1.487 -0.099
C 0.687 0.637 -0.541
H 0.798 -0.664 1.224
Cl 1.929 -0.229 -1.506
C 0.108 -0.262 0.493
H -1.882 -0.179 -0.190

Vibrational wavenumbers, cm⁻¹: 108, 287, 406, 608, 767, 910, 950, 960, 1015, 1122, 1235, 1286, 1324, 1455, 1495, 1693, 3090, 3149, 3152, 3178, 3244
Zero-point energy: 188 kJ/mol
Entropy at 298.15 K (vibrations below 60 cm^-1 counted as 60): 297.2 J/(mol K)
Rotational constants (GHz): 21.721, 2.821, 2.735

### C=CCO, C3H6O

10
C3H6O
H -0.358 -1.481 0.617
H 0.114 0.773 1.720
O 1.801 0.222 0.787
C 0.425 0.573 0.696
C -0.393 -0.528 0.103
H -1.700 -1.202 -1.410
H 0.290 1.491 0.117
H -1.156 0.559 -1.530
H 2.096 -0.020 -0.093
C -1.119 -0.387 -1.005

Vibrational wavenumbers, cm⁻¹: 118, 320, 345, 443, 667, 930, 947, 955, 1023, 1071, 1156, 1236, 1314, 1357, 1417, 1465, 1515, 1693, 3023, 3098, 3143, 3166, 3238, 3840
Zero-point energy: 224 kJ/mol
Entropy at 298.15 K (vibrations below 60 cm^-1 counted as 60): 291.3 J/(mol K)
Rotational constants (GHz): 25.526, 4.367, 4.281

### C=CN, C2H5N

8
C2H5N
N -0.626 0.839 -0.709
H -1.213 0.162 -1.168
C 0.593 -0.977 0.347
H 1.321 -1.279 1.081
H 0.662 1.044 0.912
H -1.152 1.639 -0.403
C 0.231 0.305 0.249
H 0.183 -1.734 -0.309

Vibrational wavenumbers, cm⁻¹: 338, 462, 606, 714, 825, 964, 998, 1075, 1296, 1336, 1458, 1655, 1710, 3157, 3183, 3262, 3568, 3675
Zero-point energy: 181 kJ/mol
Entropy at 298.15 K (vibrations below 60 cm^-1 counted as 60): 260.2 J/(mol K)
Rotational constants (GHz): 56.564, 10.096, 8.640

### C=CN[N+](=O)[O-], C2H4N2O2

10
C2H4N2O2
N 0.808 -1.124 -1.146
H 0.877 1.221 -0.109
C -0.869 1.153 1.107
C 0.065 0.647 0.305
H -1.668 0.550 1.515
H -0.674 -1.319 0.131
O 0.540 -2.248 -1.535
H -0.829 2.195 1.374
O 1.640 -0.368 -1.608
N 0.110 -0.708 -0.035

Vibrational wavenumbers, cm⁻¹: 78, 135, 238, 427, 525, 569, 676, 770, 776, 874, 940, 1001, 1077, 1239, 1311, 1354, 1389, 1476, 1657, 1704, 3168, 3248, 3274, 3622
Zero-point energy: 189 kJ/mol
Entropy at 298.15 K (vibrations below 60 cm^-1 counted as 60): 324.9 J/(mol K)
Rotational constants (GHz): 10.785, 2.307, 1.919

### C=COC, C3H6O

10
C3H6O
C 0.467 -0.592 1.173
H -1.154 -0.759 -0.797
C -0.784 0.172 -1.194
H 0.642 -1.448 0.518
H 1.088 -0.673 2.058
H -1.212 0.540 -2.111
H 0.526 1.824 -1.031
O 0.839 0.613 0.534
C 0.175 0.893 -0.610
H -0.586 -0.570 1.460

Vibrational wavenumbers, cm⁻¹: 248, 262, 336, 594, 717, 829, 920, 993, 1038, 1185, 1228, 1257, 1355, 1436, 1485, 1502, 1518, 1683, 3024, 3091, 3162, 3183, 3209, 3277
Zero-point energy: 225 kJ/mol
Entropy at 298.15 K (vibrations below 60 cm^-1 counted as 60): 284.5 J/(mol K)
Rotational constants (GHz): 18.273, 6.502, 4.945